## Computed conformers (gas phase, atoms numbered as in the SMILES, hydrogens last, ±0.1 kcal/mol)

### C[C@@H]1CC(=O)N(C(=O)O)C1

conformer: shape | relative energy (kcal/mol)
1: C4-N6-C7-O8 -176°; N6-C7-O9-H17 -2°; hydrogen bond O9-H···O5 1.70 Å | 0.00
2: C4-N6-C7-O8 177°; N6-C7-O9-H17 1°; hydrogen bond O9-H···O5 1.70 Å | 0.10
3: C4-N6-C7-O8 -172°; N6-C7-O9-H17 -180° | 6.58
4: C4-N6-C7-O8 173°; N6-C7-O9-H17 180° | 6.75

### CN(c1cccnc1)[C@@H]1N[C@@H]2NC[C@H]3CNCN[C@@H]3CC[C@@H]2S1

1: C1-N2-C3-C4 135°; C1-N2-C9-N10 53°; C13 on C14 equatorial; C20 on C19 equatorial | 0.00
2: C1-N2-C3-C4 14°; C1-N2-C9-N10 70°; C13 on C14 equatorial; C20 on C19 equatorial | 0.12
3: C1-N2-C3-C4 -163°; C1-N2-C9-N10 84°; C13 on C14 equatorial; C20 on C19 equatorial | 0.47
4: C1-N2-C3-C4 168°; C1-N2-C9-N10 55°; C13 on C14 equatorial; C20 on C19 equatorial | 0.51
5: C1-N2-C3-C4 29°; C1-N2-C9-N10 62°; C13 on C14 equatorial; C20 on C19 equatorial | 1.56

### CN(c1cccnc1)[C@@H]1N[C@@H]2NC[C@H]3CNCN[C@@H]3CC[C@H]2S1

1: C1-N2-C3-C4 138°; C1-N2-C9-N10 53°; C13 on C14 equatorial; C20 on C19 equatorial | 0.00
2: C1-N2-C3-C4 -39°; C1-N2-C9-N10 52°; C13 on C14 equatorial; C20 on C19 equatorial | 0.16
3: C1-N2-C3-C4 150°; C1-N2-C9-N10 -171°; C13 on C14 equatorial; C20 on C19 equatorial | 0.57
4: C1-N2-C3-C4 169°; C1-N2-C9-N10 48°; C13 on C14 equatorial; C20 on C19 equatorial | 1.45
5: C1-N2-C3-C4 29°; C1-N2-C9-N10 61°; C13 on C14 equatorial; C20 on C19 equatorial | 1.95

### CN(c1cccnc1)[C@@H]1N[C@@H]2NC[C@H]3CNCN[C@H]3CC[C@@H]2S1

1: C1-N2-C3-C4 12°; C1-N2-C9-N10 60°; C13 on C14 equatorial; C20 on C19 axial | 0.00
2: C1-N2-C3-C4 -38°; C1-N2-C9-N10 52°; C13 on C14 equatorial; C20 on C19 axial | 0.33
3: C1-N2-C3-C4 29°; C1-N2-C9-N10 61°; C13 on C14 equatorial; C20 on C19 axial | 1.96
4: C1-N2-C3-C4 -154°; C1-N2-C9-N10 61°; C13 on C14 equatorial; C20 on C19 axial | 2.36
5: C1-N2-C3-C4 10°; C1-N2-C9-N10 77° | 3.87